Calculated heats of reaction (gas phase, 298.15 K, machine-learned potential, ±3 kJ/mol):

| reaction | reaction enthalpy (kJ/mol) | ΔG (kJ/mol) |
| --- | --- | --- |
| CCc1ccc(OC(C)=O)s1 + water (O) -> acetic acid (CC(=O)O) + CCc1ccc(O)s1 | -6 | -12 |
| CCc1ccc(OC(C)=O)s1 + chlorine (ClCl) -> CCc1sc(OC(C)=O)cc1Cl + hydrogen chloride (Cl) | -120 | -118 |
| CCOCN1CC1Br + chlorine (ClCl) -> ClCCOCN1CC1Br + hydrogen chloride (Cl) | -113 | -109 |
| CCOCN1CC1Br -> CCOCN1C=C1 + hydrogen bromide (Br) | 228 | 180 |
| O=Cc1csc(O)n1 + methylamine (CN) -> CN=Cc1csc(O)n1 + water (O) | -24 | -20 |
| O=Cc1csc(O)n1 + water (O) -> Oc1nc(C(O)O)cs1 | -18 | 28 |
| O=Cc1cccc(C(F)(F)F)n1 + water (O) -> OC(O)c1cccc(C(F)(F)F)n1 | -27 | 21 |
| O=Cc1cccc(C(F)(F)F)n1 + nitric acid (O[N+](=O)[O-]) -> O=Cc1cc([N+](=O)[O-])cc(C(F)(F)F)n1 + water (O) | -104 | -98 |
| CNS(=O)(=O)CS + chlorine (ClCl) -> CNS(=O)(=O)C(S)Cl + hydrogen chloride (Cl) | -98 | -95 |
| CNS(=O)(=O)CS + chlorine (ClCl) -> O=S(=O)(CS)NCCl + hydrogen chloride (Cl) | -128 | -124 |
| CCOC(=O)Cc1ccccc1 + chlorine (ClCl) -> CC(Cl)OC(=O)Cc1ccccc1 + hydrogen chloride (Cl) | -127 | -124 |
| CCOC(=O)Cc1ccccc1 + methane (C) -> ethyl acetate (CCOC(C)=O) + toluene (Cc1ccccc1) | 6 | -10 |